Calculated conformers (isolated molecules, atoms numbered as in the SMILES, hydrogens last, ±0.4 kJ/mol):

CN(C/C=N/O)[C@H]1CCCCSO1

conformer	shape	ΔE (kJ/mol)
1	C1-N2-C3-C4 161°; N2-C3-C4-N5 122°; C4-N5-O6-H20 -180°; C1-N2-C7-C8 -70°	0.0
2	C1-N2-C3-C4 73°; N2-C3-C4-N5 -124°; C4-N5-O6-H20 179°; C1-N2-C7-C8 -59°	2.8
3	C1-N2-C3-C4 -54°; N2-C3-C4-N5 114°; C4-N5-O6-H20 -180°; C1-N2-C7-C8 -54°	4.8
4	C1-N2-C3-C4 73°; N2-C3-C4-N5 120°; C4-N5-O6-H20 180°; C1-N2-C7-C8 -66°	6.2
5	C1-N2-C3-C4 -141°; N2-C3-C4-N5 -132°; C4-N5-O6-H20 -180°; C1-N2-C7-C8 173°	9.3

CN(C/C=N\O)[C@H]1CCCCSO1

conformer	shape	ΔE (kJ/mol)
1	C1-N2-C3-C4 74°; N2-C3-C4-N5 -170°; C4-N5-O6-H20 179°; C1-N2-C7-C8 -65°	0.0
2	C1-N2-C3-C4 74°; N2-C3-C4-N5 -168°; C4-N5-O6-H20 179°; C1-N2-C7-C8 -58°	2.3
3	C1-N2-C3-C4 -56°; N2-C3-C4-N5 103°; C4-N5-O6-H20 179°; C1-N2-C7-C8 -54°	5.1
4	C1-N2-C3-C4 -144°; N2-C3-C4-N5 -154°; C4-N5-O6-H20 178°; C1-N2-C7-C8 171°	5.5
5	C1-N2-C3-C4 -138°; N2-C3-C4-N5 -172°; C4-N5-O6-H20 179°; C1-N2-C7-C8 173°	6.5

CN(C/C=N/O)c1cccc(CN)c1Br

conformer	shape	ΔE (kJ/mol)
1	C1-N2-C3-C4 -71°; N2-C3-C4-N5 123°; C4-N5-O6-H22 180°; C1-N2-C7-C8 -102°; C10-C11-C12-N13 -101°	0.0
2	C1-N2-C3-C4 76°; N2-C3-C4-N5 -119°; C4-N5-O6-H22 179°; C1-N2-C7-C8 21°; C10-C11-C12-N13 3°	0.3
3	C1-N2-C3-C4 -65°; N2-C3-C4-N5 113°; C4-N5-O6-H22 -180°; C1-N2-C7-C8 26°; C10-C11-C12-N13 -4°	3.3
4	C1-N2-C3-C4 -66°; N2-C3-C4-N5 113°; C4-N5-O6-H22 -179°; C1-N2-C7-C8 25°; C10-C11-C12-N13 2°	3.8
5	C1-N2-C3-C4 -66°; N2-C3-C4-N5 114°; C4-N5-O6-H22 -180°; C1-N2-C7-C8 25°; C10-C11-C12-N13 -94°	4.6

CN(C/C=N/O)c1cccc2c1CCC[C@H](S)C2

conformer	shape	ΔE (kJ/mol)
1	C1-N2-C3-C4 -72°; N2-C3-C4-N5 123°; C4-N5-O6-H25 180°; C1-N2-C7-C8 -101°; C15-C16-S17-H36 -77°	0.0
2	C1-N2-C3-C4 71°; N2-C3-C4-N5 -122°; C4-N5-O6-H25 -180°; C1-N2-C7-C8 24°; C15-C16-S17-H36 -61°	3.4
3	C1-N2-C3-C4 -66°; N2-C3-C4-N5 114°; C4-N5-O6-H25 -180°; C1-N2-C7-C8 26°; C15-C16-S17-H36 -63°	4.5
4	C1-N2-C3-C4 -172°; N2-C3-C4-N5 -132°; C4-N5-O6-H25 -179°; C1-N2-C7-C8 -98°; C15-C16-S17-H36 51°	4.8
5	C1-N2-C3-C4 65°; N2-C3-C4-N5 -115°; C4-N5-O6-H25 180°; C1-N2-C7-C8 -27°; C15-C16-S17-H36 70°	6.3

CN(C/C=N\O)c1cccc2c1CCC[C@H](S)C2

conformer	shape	ΔE (kJ/mol)
1	C1-N2-C3-C4 172°; N2-C3-C4-N5 168°; C4-N5-O6-H25 -179°; C1-N2-C7-C8 103°; C15-C16-S17-H36 -62°	0.0
2	C1-N2-C3-C4 -77°; N2-C3-C4-N5 175°; C4-N5-O6-H25 -180°; C1-N2-C7-C8 -20°; C15-C16-S17-H36 51°	0.1
3	C1-N2-C3-C4 -79°; N2-C3-C4-N5 179°; C4-N5-O6-H25 179°; C1-N2-C7-C8 -20°; C15-C16-S17-H36 -62°	0.1
4	C1-N2-C3-C4 -64°; N2-C3-C4-N5 -35°; C4-N5-O6-H25 10°; C1-N2-C7-C8 -23°; C15-C16-S17-H36 51°	10.4
5	C1-N2-C3-C4 -66°; N2-C3-C4-N5 107°; C4-N5-O6-H25 180°; C1-N2-C7-C8 24°; C15-C16-S17-H36 171°	12.6

CN(C/C=N/O)c1ncn[nH]1

conformer	shape	ΔE (kJ/mol)
1	C1-N2-C3-C4 -137°; N2-C3-C4-N5 -109°; C4-N5-O6-H18 180°; C1-N2-C7-N8 19°; hydrogen bond N11-H···N5 2.22 Å	0.0
2	C1-N2-C3-C4 68°; N2-C3-C4-N5 -111°; C4-N5-O6-H18 179°; C1-N2-C7-N8 -160°	1.8
3	C1-N2-C3-C4 -82°; N2-C3-C4-N5 -109°; C4-N5-O6-H18 -179°; C1-N2-C7-N8 -23°	2.1
4	C1-N2-C3-C4 -72°; N2-C3-C4-N5 116°; C4-N5-O6-H18 -179°; C1-N2-C7-N8 -165°	3.4